Relaxed molecules: computed positions (Å); atoms in the order of the SMILES, hydrogens last

31
C14H15NO
C 5.391 -0.194 -1.976
O 4.386 -1.182 -1.866
C 3.148 -0.760 -1.497
C 2.174 -1.754 -1.385
C 0.882 -1.425 -1.017
C 0.518 -0.100 -0.747
C -0.855 0.278 -0.339
C -2.061 -0.496 -0.809
C -1.648 -0.585 0.627
C -2.421 0.060 1.710
C -3.682 0.477 1.602
C -4.462 1.167 2.689
C -3.705 1.342 3.927
N -3.093 1.475 4.898
C 1.501 0.875 -0.863
C 2.809 0.562 -1.234
H 6.294 -0.716 -2.269
H 5.555 0.310 -1.021
H 5.134 0.546 -2.736
H 2.452 -2.777 -1.593
H 0.147 -2.217 -0.938
H -1.011 1.342 -0.217
H -2.945 0.071 -1.056
H -1.882 -1.354 -1.439
H -1.134 -1.492 0.918
H -1.895 0.205 2.648
H -4.230 0.326 0.681
H -4.791 2.152 2.353
H -5.366 0.601 2.922
H 1.249 1.908 -0.659
H 3.539 1.354 -1.310

Bonds of each atom but hydrogen, with their lengths:
C1: O2 1.414, H17 1.083, H18 1.092, H19 1.091
O2: C1 1.414, C3 1.359
C3: O2 1.359, C4 1.396, C16 1.390
C4: C3 1.396, C5 1.383, H20 1.080
C5: C4 1.383, C6 1.400, H21 1.083
C6: C5 1.400, C7 1.481, C15 1.389
C7: C6 1.481, C8 1.508, C9 1.519, H22 1.082
C8: C7 1.508, C9 1.497, H23 1.079, H24 1.079
C9: C7 1.519, C8 1.497, C10 1.479, H25 1.082
C10: C9 1.479, C11 1.333, H26 1.085
C11: C10 1.333, C12 1.505, H27 1.082
C12: C11 1.505, C13 1.462, H28 1.091, H29 1.092
C13: C12 1.462, N14 1.155
N14: C13 1.155
C15: C6 1.389, C16 1.395, H30 1.083
C16: C3 1.390, C15 1.395, H31 1.080

Double bond: C10=C11
Triple bond: C13#N14
Aromatic bonds: C3:C4, C3:C16, C4:C5, C5:C6, C6:C15, C15:C16

C10=C11 E: C9 and C12 on opposite sides

SMILES: COc1ccc([C@H]2C[C@@H]2/C=C/CC#N)cc1


26
C10H12O2S2
C -1.183 2.342 -1.659
C -1.318 2.432 -0.164
O -2.393 2.540 0.383
C -0.027 2.382 0.628
C -0.239 1.969 2.071
S -0.809 0.258 2.189
C 0.706 -0.562 1.802
O 1.768 0.000 1.685
C 0.525 -2.051 1.555
C 0.421 -2.309 0.082
C 1.402 -2.761 -0.755
C 0.981 -2.846 -2.110
C -0.315 -2.450 -2.276
S -1.026 -1.972 -0.792
H -0.918 1.313 -1.916
H -2.118 2.608 -2.139
H -0.373 2.980 -2.013
H 0.690 1.724 0.138
H 0.406 3.388 0.591
H 0.682 2.049 2.643
H -1.018 2.566 2.537
H 1.407 -2.558 1.944
H -0.356 -2.414 2.084
H 2.391 -3.021 -0.406
H 1.607 -3.187 -2.919
H -0.891 -2.420 -3.185

Bonds of each atom but hydrogen, with their lengths:
C1: C2 1.504, H15 1.093, H16 1.084, H17 1.090
C2: C1 1.504, O3 1.211, C4 1.515
O3: C2 1.211
C4: C2 1.515, C5 1.516, H18 1.090, H19 1.096
C5: C4 1.516, S6 1.807, H20 1.087, H21 1.086
S6: C5 1.807, C7 1.766
C7: S6 1.766, O8 1.207, C9 1.520
O8: C7 1.207
C9: C7 1.520, C10 1.499, H22 1.089, H23 1.090
C10: C9 1.499, C11 1.366, S14 1.724
C11: C10 1.366, C12 1.421, H24 1.081
C12: C11 1.421, C13 1.365, H25 1.078
C13: C12 1.365, S14 1.714, H26 1.077
S14: C10 1.724, C13 1.714

Double bonds: C2=O3, C7=O8
Aromatic bonds: C10:C11, C10:S14, C11:C12, C12:C13, C13:S14

SMILES: CC(=O)CCSC(=O)Cc1cccs1


21
C6H13NS
C 2.291 -0.298 1.550
S 0.546 -0.704 1.758
C 0.119 -1.012 0.041
C -1.279 -1.607 -0.206
C -1.338 -0.783 -1.512
C -0.218 0.133 -0.961
C -0.776 1.403 -0.351
N 0.278 2.222 0.249
H 2.831 -1.147 1.138
H 2.691 -0.067 2.535
H 2.408 0.569 0.902
H 0.885 -1.661 -0.385
H -1.999 -1.247 0.528
H -1.349 -2.690 -0.271
H -2.284 -0.299 -1.750
H -1.009 -1.364 -2.372
H 0.587 0.394 -1.646
H -1.574 1.146 0.359
H -1.238 1.980 -1.154
H 0.485 1.861 1.171
H -0.052 3.169 0.376

Bonds of each atom but hydrogen, with their lengths:
C1: S2 1.804, H9 1.087, H10 1.088, H11 1.089
S2: C1 1.804, C3 1.796
C3: S2 1.796, C4 1.539, C6 1.558, H12 1.091
C4: C3 1.539, C5 1.545, H13 1.089, H14 1.087
C5: C4 1.545, C6 1.548, H15 1.089, H16 1.089
C6: C3 1.558, C5 1.548, C7 1.515, H17 1.089
C7: C6 1.515, N8 1.463, H18 1.099, H19 1.091
N8: C7 1.463, H20 1.012, H21 1.011

SMILES: CS[C@H]1CC[C@H]1CN